**Calculated conformers of C/C(CO)=N\O (gas phase, atoms numbered as in the SMILES, hydrogens last, from a machine-learned potential, ±0.004 eV)**

| conformer | shape | ΔE (eV) |
| --- | --- | --- |
| 1 | C1-C2-C3-O4 179°; C2-C3-O4-H12 1°; C2-N5-O6-H13 180°; hydrogen bond O4-H···N5 2.04 Å | 0.000 |
| 2 | C1-C2-C3-O4 59°; C2-C3-O4-H12 65°; C2-N5-O6-H13 180° | 0.041 |
| 3 | C1-C2-C3-O4 59°; C2-C3-O4-H12 -72°; C2-N5-O6-H13 180° | 0.117 |